## Tautomers (computed, isolated molecules, 298.15 K, from a machine-learned potential, ±0.4 kcal/mol)

| tautomer A | tautomer B | ΔH (A to B) (kcal/mol) | ΔG (A to B) (kcal/mol) |
| --- | --- | --- | --- |
| C=C(O)OCN=O | CC(=O)OC=NO | -42.3 | -42.8 |
| C=C(O)OC=NO | CC(=O)OC=NO | -25.7 | -26.0 |
| CC(=O)OCN=O | CC(=O)OC=NO | -14.6 | -14.9 |
| CC(C#N)CC=C(O)O | CC(C#N)CCC(=O)O | -25.5 | -24.9 |
| Cc1cnc(CN)[nH]1 | Cc1c[nH]c(CN)n1 | -0.6 | -0.6 |
| C=C(O)NCC=[N+]=[N-] | CC(=O)NCC=[N+]=[N-] | -24.7 | -25.7 |
| CC(O)=NCC=[N+]=[N-] | CC(=O)NCC=[N+]=[N-] | -13.6 | -13.9 |
| O=C1C=CC(=O)C(=O)C1 | O=C1C=CC(=O)C(O)=C1 | -8.4 | -7.4 |
| O=C1C=CC(O)=CC1=O | O=C1C=CC(=O)C(O)=C1 | -10.4 | -9.9 |
| C=C(O)OCO[N+](=O)[O-] | CC(=O)OCO[N+](=O)[O-] | -25.7 | -26.3 |
| C=C(C)C=CC(=N)O | C=C(C)C=CC(N)=O | -10.7 | -12.0 |
| CC=C(O)OCC=O | CCC(=O)OCC=O | -26.2 | -26.6 |
| CCC(=O)OC=CO | CCC(=O)OCC=O | -6.6 | -6.5 |
| CC=C(O)OC=CO | CCC(=O)OCC=O | -31.9 | -31.8 |